# Geometry (calculated, isolated molecules, Å, at the energy minimum)

43
C15H23ClFNO2
H -0.5041 -1.5684 1.8183
O 3.1158 -2.0032 -1.1223
H -2.7189 3.4397 -3.5184
F -4.3764 2.7203 -1.6852
H 3.2961 -0.6679 2.5901
H -0.1019 -0.9015 4.1682
C 1.7126 -1.8225 3.4641
N -1.5299 2.2700 -2.2834
H 1.1256 0.2412 3.6558
H -2.5923 -0.6457 -0.8116
C 1.0805 -0.4209 0.9377
C -1.4055 0.9332 -1.7345
H 1.5717 0.5379 1.1301
C 2.7536 -1.5914 2.3868
H -1.0733 0.2608 -2.5337
H 4.9154 -0.5997 0.8896
H -0.6951 0.1749 1.9919
H 1.2448 -2.7953 3.2958
H 3.7854 0.6550 0.3872
H -3.6293 -0.1969 -3.0140
H -2.3686 1.8285 -4.1355
C 4.2352 -0.2944 0.0943
C 0.0322 -0.6366 2.0292
C -3.8379 0.4737 -2.1762
H -2.9788 0.9885 -0.2713
C 2.1399 -1.5427 0.9934
H -4.7904 0.1710 -1.7421
O -0.1991 1.9236 0.0546
H -0.2406 -1.1967 -0.5953
H -1.6334 2.9270 -1.5196
H -4.7141 1.9423 -3.5027
C 0.4154 -0.3373 -0.4289
C 0.6618 -0.7186 3.4124
C -2.6215 2.3935 -3.2333
H 1.1453 -0.3726 -1.2439
Cl 3.9931 -2.8933 2.4546
H 4.7929 -0.1712 -0.8284
C -3.9545 1.8813 -2.7220
H 2.2007 -1.8588 4.4374
C 3.1781 -1.3508 -0.1025
C -0.3668 0.9392 -0.6319
H 1.6549 -2.5012 0.7896
C -2.7186 0.3862 -1.1443

Structure: CC(=O)[C@@H]1[C@@H](CC(=O)[C@H]2CC[C@@H](F)CN2)CCC[C@H]1Cl

12
C4H5N3
H -1.2985 2.4286 1.6395
C 1.5550 -1.4075 -0.3938
C -0.3037 -0.9644 -1.2229
H 2.5084 -1.8745 -0.2216
N -0.0750 -0.1306 -0.1868
C -0.6025 1.6673 1.3271
C -0.9124 0.8866 0.2984
N 0.7064 -1.7903 -1.3878
H 0.3324 1.5523 1.8518
H -1.8363 0.9698 -0.2543
N 1.1318 -0.4107 0.3598
H -1.2055 -0.9266 -1.8093

Structure: C=Cn1cncn1

47
C14H23N3O6S
H 1.3233 3.7913 -2.9826
H -3.4030 2.7299 -0.7885
C -0.4151 2.8524 -2.2137
H 2.4962 1.3880 1.0171
H 1.3176 0.0233 -1.1401
H -3.0993 -1.0426 1.3421
C 0.3008 -1.0088 1.4420
H -0.2514 0.9813 -0.4929
O 3.5628 -0.3000 1.9303
H 2.5826 -1.9667 2.4989
C -1.0389 -0.6903 0.7042
N -1.2310 1.6950 1.1917
H -0.2310 -0.0653 3.0906
C -2.0399 -2.9696 -0.1118
H 3.0015 -0.0687 -0.6325
H -3.0958 -2.7066 -0.1699
C -2.1558 -0.7178 1.7682
C 1.6520 -1.0885 0.6738
H -1.9048 -1.3632 2.6108
C 2.6839 -1.1166 1.8033
C 3.0830 -2.8080 -0.3940
H 0.1733 -2.0202 1.8478
H 1.1401 -2.3843 -0.8004
H -1.8402 -3.3559 0.8877
H 0.5478 4.7151 -1.6735
C 1.9791 0.0663 -0.2763
N 1.7396 -2.3958 0.0140
H -2.9846 2.0981 -2.3830
H 3.0002 -3.7698 -0.8942
H 1.4566 3.2357 -1.3090
O -0.6378 -1.5934 -1.4474
H 3.7166 -2.9489 0.4806
O 0.5438 -0.1056 2.5191
C -2.6115 2.2647 -1.3748
H -0.3177 1.7312 1.6352
C 0.8011 3.7203 -2.0337
N -1.4760 3.1498 -1.4099
O 1.8387 1.3500 0.3150
O -0.4576 1.9186 -2.9975
H -1.3103 3.7284 -0.6059
S -2.3625 1.0234 2.3136
C -1.1215 0.7285 0.1000
C -2.3585 0.8886 -0.7766
C -1.2203 -1.7437 -0.3935
H -1.8180 -3.7250 -0.8591
O -3.1475 -0.0107 -0.9555
H 3.5892 -2.1139 -1.0701

Structure: CN[C@@](C=O)(CO)[C@@H](O)[C@@]1(C(C)=O)CSN[C@@H]1C(=O)CNC(C)=O

47
C14H23N3O6S
O 0.1770 -0.5984 1.4839
C -2.2177 -0.0744 2.1540
C 4.0931 -0.3138 2.5380
H -2.2200 -0.1433 -2.8870
H -3.3612 -2.2292 1.2429
H 1.4429 2.4859 -1.8155
C -1.1488 -0.2770 -2.7460
H 3.2468 0.0568 3.1141
N 1.7903 2.2855 -0.8792
H -0.9610 -1.2383 -2.2838
H -4.6745 0.1150 1.0423
O -0.5985 1.9946 -2.4891
O -2.4139 -2.6329 -0.5530
H 1.7180 0.7905 0.5078
H 4.4399 -1.2316 3.0058
H -4.6639 -1.1122 -0.2370
C -2.3983 -2.0780 0.7434
H 4.1177 0.6264 -1.8533
H -0.8076 1.9442 1.2822
H 4.8885 0.4270 2.5512
C 3.6662 -0.1294 -1.2126
S 0.8820 3.2594 0.2057
C 1.4012 0.9275 -0.5227
H -0.3497 -1.3062 -0.3751
H -1.3971 2.6205 -0.2591
H -1.6372 -2.6032 1.3194
O 1.6295 -0.6917 -2.2784
H 3.9697 -1.1150 -1.5614
H -2.7695 -1.9549 -1.1377
H -1.8608 -0.7435 2.9506
C 3.6138 -0.6340 1.1518
H 4.7131 0.8816 0.3425
H -2.7464 1.0856 -0.1661
C -0.5642 2.1328 0.2415
H 1.0037 -1.0719 1.3082
C -0.1631 0.8252 -0.4889
C 2.1554 -0.0485 -1.4017
H -4.9082 0.5779 -0.6471
C -4.3685 -0.0948 0.0151
N -2.9337 0.0931 -0.2230
O -2.7430 0.9804 2.4173
N 4.1138 0.1029 0.1411
C -0.6535 0.9041 -1.9501
H -0.6611 -0.2440 -3.7165
O 2.7749 -1.5063 0.9308
C -0.5635 -0.4602 0.2795
C -2.0528 -0.5842 0.7150

Structure: CN[C@@](C=O)(CO)[C@H](O)[C@@]1(C(C)=O)CSN[C@@H]1C(=O)CNC(C)=O

22
C8H10N2O2
C 1.0678 3.3387 1.5752
H -1.7487 -1.9149 0.1200
H 0.5828 1.2241 1.7212
C 0.6078 2.0146 0.9734
H 1.0875 4.1171 0.8153
C 0.1785 3.7532 2.6595
H 2.0809 3.2505 1.9625
C -0.8733 -3.7038 -0.8789
C -1.1027 -2.2223 -0.6878
N 0.1499 -0.2451 -0.3036
H -2.7996 -3.1069 -1.8068
H -1.3332 -2.7664 -2.8314
H -0.4071 2.0861 0.5856
H 0.1075 -4.0136 -1.2071
C -1.7320 -2.9607 -1.8472
O 2.4805 2.2670 -0.5000
O 1.2933 0.4472 -0.7907
H -1.3484 -4.3637 -0.1709
C 0.0062 -1.3161 -0.9797
N -0.5384 4.0595 3.5129
H 0.7029 -1.5627 -1.7786
C 1.5379 1.6182 -0.1430

Structure: N#CCCC(=O)O/N=C/C1CC1